Computed binding of pairs of molecules (isolated molecules, best geometry found, against the relaxed molecules far apart, from a machine-learned potential, ±0.004 eV)

pair                                       energy gained on contact (eV)  closest contact
[C-]#[N+]CC(=C)C with thiophene (c1ccsc1)  0.210                          H···C 2.72 Å